# Calculated reaction energies (gas phase, 298.15 K, ±3 kJ/mol)

reaction: heat of reaction (kJ/mol)
CC(=O)C1CCC([N+](=O)[O-])C1 + chlorine, ClCl → O=C(CCl)C1CCC([N+](=O)[O-])C1 + hydrogen chloride, Cl: -101